**Calculated bond dissociation enthalpies (isolated molecules, 298.15 K, ±0.4 kcal/mol)**

**OCC(S)CO**

bond	radicals formed	bond dissociation enthalpy (kcal/mol)
C-S	OC[CH]CO + [SH]	77.5
C-C	[CH2]O + OC[CH]S	82.6
S-H	OCC([S])CO + [H]	88.7
C-O	[OH] + [CH2]C(S)CO	94.4
C-H	OC[C](S)CO + [H]	94.8
C-H	O[CH]C(S)CO + [H]	95.2
O-H	[O]CC(S)CO + [H]	106.8

**CC#CBC[SiH3]**

bond	radicals formed	bond dissociation enthalpy (kcal/mol)
C-Si	[CH2]BC#CC + [SiH3]	83.4
C-H	[CH2]C#CBC[SiH3] + [H]	89.4
Si-H	CC#CBC[SiH2] + [H]	90.3
C-H	CC#CB[CH][SiH3] + [H]	96.5
B-H	CC#C[B]C[SiH3] + [H]	100.6
C-B	[BH]C#CC + [CH2][SiH3]	101.6
C-C	[CH3] + [C]#CBC[SiH3]	124.9
C-B	[C]#CC + [BH]C[SiH3]	146.4

**Cc1ccc(F)cc1S**

bond	radicals formed	bond dissociation enthalpy (kcal/mol)
S-H	Cc1ccc(F)cc1[S] + [H]	80.6
C-S	Cc1[c]cc(F)cc1 + [SH]	87.7
C-H	[CH2]c1ccc(F)cc1S + [H]	89.9
C-C	[CH3] + Fc1cc[c]c(S)c1	104.4
C-H	Cc1[c]cc(F)cc1S + [H]	112.6
C-H	Cc1ccc(F)[c]c1S + [H]	114.4
C-H	Cc1c[c]c(F)cc1S + [H]	115.5
C-F	Cc1cc[c]cc1S + [F]	126.3